**Conformers, computed (isolated molecules, atoms numbered as in the SMILES, hydrogens last, ±0.1 kcal/mol)**

c1nncn1CCC[C@H]1CC[C@@H]2CCCCN[C@H]21:

conformer: shape | energy above the lowest (kcal/mol)
- 1: C4-N5-C6-C7 -72°; N5-C6-C7-C8 -68°; C6-C7-C8-C9 154°; C7-C8-C9-C10 158° | 0.00
- 2: C4-N5-C6-C7 69°; N5-C6-C7-C8 58°; C6-C7-C8-C9 178°; C7-C8-C9-C10 64° | 0.94
- 3: C4-N5-C6-C7 -56°; N5-C6-C7-C8 -60°; C6-C7-C8-C9 169°; C7-C8-C9-C10 171° | 1.00
- 4: C4-N5-C6-C7 -78°; N5-C6-C7-C8 -67°; C6-C7-C8-C9 172°; C7-C8-C9-C10 156° | 1.12

c1nncn1CCC[C@H]1CC[C@@H]2CCCCN[C@@H]21:

- 1: C4-N5-C6-C7 93°; N5-C6-C7-C8 176°; C6-C7-C8-C9 -65°; C7-C8-C9-C10 -176° | 0.00
- 2: C4-N5-C6-C7 -98°; N5-C6-C7-C8 61°; C6-C7-C8-C9 178°; C7-C8-C9-C10 66° | 0.70
- 3: C4-N5-C6-C7 63°; N5-C6-C7-C8 58°; C6-C7-C8-C9 84°; C7-C8-C9-C10 172° | 1.23
- 4: C4-N5-C6-C7 61°; N5-C6-C7-C8 53°; C6-C7-C8-C9 56°; C7-C8-C9-C10 62° | 1.41
- 5: C4-N5-C6-C7 85°; N5-C6-C7-C8 176°; C6-C7-C8-C9 61°; C7-C8-C9-C10 60° | 1.77

c1nncn1CN[C@H]1CNC[C@H]2CNCCC[C@H]21:

- 1: C4-N5-C6-N7 132°; N5-C6-N7-C8 -89°; C6-N7-C8-C9 75°; N7 on C8 equatorial; C13 on C12 equatorial; C17 on C18 axial | 0.00
- 2: C4-N5-C6-N7 -99°; N5-C6-N7-C8 58°; C6-N7-C8-C9 152°; N7 on C8 equatorial; C13 on C12 equatorial; C17 on C18 axial | 0.36
- 3: C4-N5-C6-N7 -123°; N5-C6-N7-C8 -172°; C6-N7-C8-C9 -179°; N7 on C8 equatorial; C13 on C12 equatorial; C17 on C18 axial | 1.13
- 4: C4-N5-C6-N7 119°; N5-C6-N7-C8 -68°; C6-N7-C8-C9 178°; N7 on C8 equatorial; C13 on C12 equatorial; C17 on C18 axial | 1.54
- 5: C4-N5-C6-N7 -80°; N5-C6-N7-C8 -57°; C6-N7-C8-C9 173°; N7 on C8 equatorial; C13 on C12 equatorial; C17 on C18 axial | 1.59

c1nncn1CN[C@H]1CNC[C@H]2CNCCC[C@@H]21:

- 1: C4-N5-C6-N7 77°; N5-C6-N7-C8 56°; C6-N7-C8-C9 72°; N7 on C8 equatorial; C13 on C12 equatorial; C17 on C18 equatorial | 0.00
- 2: C4-N5-C6-N7 -78°; N5-C6-N7-C8 -59°; C6-N7-C8-C9 92°; N7 on C8 equatorial; C13 on C12 equatorial; C17 on C18 equatorial | 0.03
- 3: C4-N5-C6-N7 77°; N5-C6-N7-C8 64°; C6-N7-C8-C9 85°; N7 on C8 equatorial; C13 on C12 equatorial; C17 on C18 equatorial | 0.31
- 4: C4-N5-C6-N7 57°; N5-C6-N7-C8 79°; C6-N7-C8-C9 81°; N7 on C8 equatorial; C13 on C12 equatorial; C17 on C18 equatorial | 0.73
- 5: C4-N5-C6-N7 -57°; N5-C6-N7-C8 -74°; C6-N7-C8-C9 -42°; N7 on C8 equatorial; C13 on C12 equatorial; C17 on C18 equatorial | 1.44

c1nncn1CN[C@H]1CNC[C@@H]2CNCCC[C@H]21:

- 1: C4-N5-C6-N7 -74°; N5-C6-N7-C8 -59°; C6-N7-C8-C9 92°; N7 on C8 axial; C13 on C12 equatorial; C17 on C18 equatorial | 0.00
- 2: C4-N5-C6-N7 95°; N5-C6-N7-C8 -59°; C6-N7-C8-C9 91°; N7 on C8 axial; C13 on C12 equatorial; C17 on C18 equatorial | 0.24
- 3: C4-N5-C6-N7 100°; N5-C6-N7-C8 -59°; C6-N7-C8-C9 138°; N7 on C8 axial; C13 on C12 equatorial; C17 on C18 equatorial | 0.84
- 4: C4-N5-C6-N7 -52°; N5-C6-N7-C8 170°; C6-N7-C8-C9 68°; N7 on C8 axial; C13 on C12 equatorial; C17 on C18 equatorial | 1.65
- 5: C4-N5-C6-N7 -131°; N5-C6-N7-C8 -161°; C6-N7-C8-C9 166°; N7 on C8 axial; C13 on C12 equatorial; C17 on C18 equatorial | 1.73

c1nncn1CN[C@H]1N[C@H]2CCS[C@H]2N1:

- 1: C4-N5-C6-N7 -107°; N5-C6-N7-C8 179°; C6-N7-C8-N9 175° | 0.00
- 2: C4-N5-C6-N7 -95°; N5-C6-N7-C8 54°; C6-N7-C8-N9 147° | 0.62
- 3: C4-N5-C6-N7 95°; N5-C6-N7-C8 -56°; C6-N7-C8-N9 168° | 0.65
- 4: C4-N5-C6-N7 -103°; N5-C6-N7-C8 53°; C6-N7-C8-N9 55° | 0.66
- 5: C4-N5-C6-N7 -99°; N5-C6-N7-C8 61°; C6-N7-C8-N9 89° | 0.90